**Bond lengths and angles of C1CN[C@@H]2C[C@@H]3NCNC[C@@H]3O[C@@H]2C1 (calculated, isolated molecules, atoms numbered as in the SMILES, hydrogens last)**

bond	length (Å)
C1-C2	1.524
C2-N3	1.463
N3-C4	1.463
C4-C5	1.526
C5-C6	1.536
C6-N7	1.461
N7-C8	1.461
C8-N9	1.444
N9-C10	1.457
C10-C11	1.521
C11-O12	1.416
O12-C13	1.429
C13-C14	1.519
C14-C1	1.524
C13-C4	1.533
C11-C6	1.529

angle	value (degrees)
C2-C1-C14	109.9
C1-C2-N3	113.7
C2-N3-C4	114.3
N3-C4-C5	110.6
N3-C4-C13	112.3
C5-C4-C13	111.9
C4-C5-C6	112.1
C5-C6-N7	110.1
C5-C6-C11	111.1
N7-C6-C11	108.7
C6-N7-C8	111.6
N7-C8-N9	111.6
C8-N9-C10	109.9
N9-C10-C11	113.1